Computed dissociation curves (gas phase, molecules kept rigid in the shapes that they have in contact, zero with the same shapes far apart, ±0.4 kJ/mol)

**ClCC1CC1 and O=c1cc[nH]c(=O)[nH]1, Cl···H**

{"distance_angstrom": 1.94, "interaction_energy_kj_per_mol": -13.5}
{"distance_angstrom": 2.14, "interaction_energy_kj_per_mol": -29.2}
{"distance_angstrom": 2.34, "interaction_energy_kj_per_mol": -32.6}
{"distance_angstrom": 2.54, "interaction_energy_kj_per_mol": -30.8}
{"distance_angstrom": 2.74, "interaction_energy_kj_per_mol": -27.0}
{"distance_angstrom": 3.04, "interaction_energy_kj_per_mol": -21.0}
{"distance_angstrom": 3.34, "interaction_energy_kj_per_mol": -16.0}
{"distance_angstrom": 3.84, "interaction_energy_kj_per_mol": -10.2}
{"distance_angstrom": 4.34, "interaction_energy_kj_per_mol": -6.8}
{"distance_angstrom": 5.34, "interaction_energy_kj_per_mol": -3.4}
{"distance_angstrom": 6.34, "interaction_energy_kj_per_mol": -1.9}
{"distance_angstrom": 8.34, "interaction_energy_kj_per_mol": -0.8}

**C=C(C)CC and c1ccoc1, C···C**

{"distance_angstrom": 3.12, "interaction_energy_kj_per_mol": -5.0}
{"distance_angstrom": 3.32, "interaction_energy_kj_per_mol": -11.2}
{"distance_angstrom": 3.52, "interaction_energy_kj_per_mol": -12.6}
{"distance_angstrom": 3.72, "interaction_energy_kj_per_mol": -11.9}
{"distance_angstrom": 3.92, "interaction_energy_kj_per_mol": -10.3}
{"distance_angstrom": 4.22, "interaction_energy_kj_per_mol": -7.8}
{"distance_angstrom": 4.52, "interaction_energy_kj_per_mol": -5.7}
{"distance_angstrom": 5.02, "interaction_energy_kj_per_mol": -3.3}
{"distance_angstrom": 5.52, "interaction_energy_kj_per_mol": -1.9}
{"distance_angstrom": 6.52, "interaction_energy_kj_per_mol": -0.8}
{"distance_angstrom": 7.52, "interaction_energy_kj_per_mol": -0.4}
{"distance_angstrom": 9.52, "interaction_energy_kj_per_mol": -0.1}

**CO/C=C/CBr and C1CCOC1, Br···C**

{"distance_angstrom": 3.64, "interaction_energy_kj_per_mol": -13.2}
{"distance_angstrom": 3.84, "interaction_energy_kj_per_mol": -22.5}
{"distance_angstrom": 4.04, "interaction_energy_kj_per_mol": -24.6}
{"distance_angstrom": 4.24, "interaction_energy_kj_per_mol": -23.4}
{"distance_angstrom": 4.44, "interaction_energy_kj_per_mol": -20.9}
{"distance_angstrom": 4.74, "interaction_energy_kj_per_mol": -16.6}
{"distance_angstrom": 5.04, "interaction_energy_kj_per_mol": -12.8}
{"distance_angstrom": 5.54, "interaction_energy_kj_per_mol": -8.2}
{"distance_angstrom": 6.04, "interaction_energy_kj_per_mol": -5.4}
{"distance_angstrom": 7.04, "interaction_energy_kj_per_mol": -2.6}
{"distance_angstrom": 8.04, "interaction_energy_kj_per_mol": -1.4}
{"distance_angstrom": 10.04, "interaction_energy_kj_per_mol": -0.6}

**c1ccc2ccccc2c1 and FF, C···F**

{"distance_angstrom": 2.59, "interaction_energy_kj_per_mol": -2.3}
{"distance_angstrom": 2.79, "interaction_energy_kj_per_mol": -5.6}
{"distance_angstrom": 2.99, "interaction_energy_kj_per_mol": -6.3}
{"distance_angstrom": 3.19, "interaction_energy_kj_per_mol": -6.0}
{"distance_angstrom": 3.39, "interaction_energy_kj_per_mol": -5.2}
{"distance_angstrom": 3.69, "interaction_energy_kj_per_mol": -3.9}
{"distance_angstrom": 3.99, "interaction_energy_kj_per_mol": -2.9}
{"distance_angstrom": 4.49, "interaction_energy_kj_per_mol": -1.7}
{"distance_angstrom": 4.99, "interaction_energy_kj_per_mol": -1.0}
{"distance_angstrom": 5.99, "interaction_energy_kj_per_mol": -0.3}
{"distance_angstrom": 6.99, "interaction_energy_kj_per_mol": -0.1}
{"distance_angstrom": 8.99, "interaction_energy_kj_per_mol": 0.0}

**N[C@@H](F)Cl and CF, Cl···C**

{"distance_angstrom": 3.34, "interaction_energy_kj_per_mol": -9.2}
{"distance_angstrom": 3.54, "interaction_energy_kj_per_mol": -17.7}
{"distance_angstrom": 3.74, "interaction_energy_kj_per_mol": -19.7}
{"distance_angstrom": 3.94, "interaction_energy_kj_per_mol": -18.6}
{"distance_angstrom": 4.14, "interaction_energy_kj_per_mol": -16.3}
{"distance_angstrom": 4.44, "interaction_energy_kj_per_mol": -12.6}
{"distance_angstrom": 4.74, "interaction_energy_kj_per_mol": -9.5}
{"distance_angstrom": 5.24, "interaction_energy_kj_per_mol": -5.9}
{"distance_angstrom": 5.74, "interaction_energy_kj_per_mol": -3.8}
{"distance_angstrom": 6.74, "interaction_energy_kj_per_mol": -1.8}
{"distance_angstrom": 7.74, "interaction_energy_kj_per_mol": -0.9}
{"distance_angstrom": 9.74, "interaction_energy_kj_per_mol": -0.4}

**N[C@@H](O)C(=O)O and Cc1ccccc1, H···C**

{"distance_angstrom": 2.02, "interaction_energy_kj_per_mol": -16.8}
{"distance_angstrom": 2.22, "interaction_energy_kj_per_mol": -25.4}
{"distance_angstrom": 2.42, "interaction_energy_kj_per_mol": -27.4}
{"distance_angstrom": 2.62, "interaction_energy_kj_per_mol": -26.2}
{"distance_angstrom": 2.82, "interaction_energy_kj_per_mol": -23.5}
{"distance_angstrom": 3.12, "interaction_energy_kj_per_mol": -18.9}
{"distance_angstrom": 3.42, "interaction_energy_kj_per_mol": -14.8}
{"distance_angstrom": 3.92, "interaction_energy_kj_per_mol": -9.6}
{"distance_angstrom": 4.42, "interaction_energy_kj_per_mol": -6.2}
{"distance_angstrom": 5.42, "interaction_energy_kj_per_mol": -2.6}
{"distance_angstrom": 6.42, "interaction_energy_kj_per_mol": -1.2}
{"distance_angstrom": 8.42, "interaction_energy_kj_per_mol": -0.3}